Reaction energies (calculated, isolated molecules, 298.15 K, ±0.6 to 1.3 kcal/mol):

| reaction | ΔH (kcal/mol) |
| --- | --- |
| CCc1cccc2ccc(N)cc12 + ClCl (chlorine) = CCc1c(Cl)ccc2ccc(N)cc12 + Cl (hydrogen chloride) | -29.9 |
| CCc1cccc2ccc(N)cc12 + ClCl (chlorine) = CCc1cccc2cc(Cl)c(N)cc12 + Cl (hydrogen chloride) | -30.3 |
| CC#CC(=N)CC1CCC1 + C (methane) = C#CC(=N)CC1CCC1 + CC (ethane) | 8.0 |
| CC#CC(=N)CC1CCC1 + [H][H] (hydrogen) = CC#CC(=N)CC(C)CC | -35.0 |
| O=C(Nc1ccccn1)NC(Cc1cnc[nH]1)Cc1nc(O)cs1 + C (methane) = CC(Cc1nc(O)cs1)NC(=O)Nc1ccccn1 + Cc1cnc[nH]1 | 6.7 |
| O=C(Nc1ccccn1)NC(Cc1cnc[nH]1)Cc1nc(O)cs1 + O[N+](=O)[O-] (nitric acid) = O=C(Nc1ccccn1)NC(Cc1nc(O)cs1)Cc1[nH]cnc1[N+](=O)[O-] + O (water) | -32.4 |